## Bond lengths and angles, computed (gas phase, atoms numbered as in the SMILES, hydrogens last)

### C=C[C@H](N/C=C\CC(=O)O)c1ccccc1

bond: length (Å)
C1=C2: 1.331
C2-C3: 1.504
C3-N4: 1.453
N4-C5: 1.385
C5=C6: 1.342
C6-C7: 1.508
C7-C8: 1.503
C8=O9: 1.209
C8-O10: 1.344
C3-C11: 1.517
C11:C12: 1.390
C12:C13: 1.393
C13:C14: 1.388
C14:C15: 1.393
C15:C16: 1.388
C16:C11: 1.395
C1-H17: 1.080
C1-H18: 1.080
C2-H19: 1.084
C3-H20: 1.100
N4-H21: 1.012
C5-H22: 1.083
C6-H23: 1.078
C7-H24: 1.092
C7-H25: 1.086
O10-H26: 0.966
C12-H27: 1.083
C13-H28: 1.081
C14-H29: 1.081
C15-H30: 1.081
C16-H31: 1.082

angle: value (degrees)
C1-C2-C3: 126.2
C2-C3-N4: 111.0
C2-C3-C11: 109.4
N4-C3-C11: 111.2
C3-N4-C5: 117.7
N4-C5-C6: 125.1
C5-C6-C7: 122.7
C6-C7-C8: 110.1
C7-C8-O9: 124.7
C7-C8-O10: 113.1
O9-C8-O10: 122.2
C3-C11-C12: 120.6
C3-C11-C16: 120.1
C12-C11-C16: 119.3

### O=[N+]([O-])[C@H]1CCC[C@@H](F)N1

bond: length (Å)
O1=N2: 1.218
N2-O3: 1.220
N2-C4: 1.551
C4-C5: 1.513
C5-C6: 1.523
C6-C7: 1.523
C7-C8: 1.511
C8-F9: 1.409
C8-N10: 1.423
N10-C4: 1.426
C4-H11: 1.088
C5-H12: 1.086
C5-H13: 1.092
C6-H14: 1.089
C6-H15: 1.089
C7-H16: 1.091
C7-H17: 1.088
C8-H18: 1.088
N10-H19: 1.010

angle: value (degrees)
O1-N2-O3: 125.5
O1-N2-C4: 119.3
O3-N2-C4: 115.1
N2-C4-C5: 111.4
N2-C4-N10: 110.7
C5-C4-N10: 112.6
C4-C5-C6: 111.9
C5-C6-C7: 109.9
C6-C7-C8: 110.3
C7-C8-F9: 107.4
C7-C8-N10: 111.9
F9-C8-N10: 111.0
C8-N10-C4: 117.2

### O=C(Nc1ccccc1)c1nc2cccc(C(F)(F)F)c2o1

bond: length (Å)
O1=C2: 1.212
C2-N3: 1.356
N3-C4: 1.405
C4:C5: 1.397
C5:C6: 1.386
C6:C7: 1.391
C7:C8: 1.389
C8:C9: 1.391
C2-C10: 1.497
C10:N11: 1.292
N11:C12: 1.393
C12:C13: 1.392
C13:C14: 1.386
C14:C15: 1.403
C15:C16: 1.388
C16-C17: 1.498
C17-F18: 1.336
C17-F19: 1.336
C17-F20: 1.335
C16:C21: 1.388
C21:O22: 1.361
C9:C4: 1.395
O22:C10: 1.355
C21:C12: 1.390
N3-H23: 1.009
C5-H24: 1.083
C6-H25: 1.081
C7-H26: 1.080
C8-H27: 1.081
C9-H28: 1.077
C13-H29: 1.080
C14-H30: 1.080
C15-H31: 1.079

angle: value (degrees)
O1-C2-N3: 127.7
O1-C2-C10: 121.5
N3-C2-C10: 110.9
C2-N3-C4: 128.2
N3-C4-C5: 116.8
N3-C4-C9: 123.1
C5-C4-C9: 120.1
C4-C5-C6: 120.2
C5-C6-C7: 120.2
C6-C7-C8: 119.4
C7-C8-C9: 121.2
C8-C9-C4: 119.0
C2-C10-N11: 126.6
C2-C10-O22: 117.1

### CSCNC(=O)c1cccc(N)c1

bond: length (Å)
C1-S2: 1.801
S2-C3: 1.808
C3-N4: 1.440
N4-C5: 1.365
C5=O6: 1.220
C5-C7: 1.497
C7:C8: 1.395
C8:C9: 1.390
C9:C10: 1.387
C10:C11: 1.398
C11-N12: 1.393
C11:C13: 1.394
C13:C7: 1.391
C1-H14: 1.087
C1-H15: 1.087
C1-H16: 1.087
C3-H17: 1.086
C3-H18: 1.088
N4-H19: 1.005
C8-H20: 1.081
C9-H21: 1.081
C10-H22: 1.082
N12-H23: 1.006
N12-H24: 1.006
C13-H25: 1.082

angle: value (degrees)
C1-S2-C3: 99.1
S2-C3-N4: 113.9
C3-N4-C5: 121.1
N4-C5-O6: 122.5
N4-C5-C7: 115.6
O6-C5-C7: 121.9
C5-C7-C8: 123.1
C5-C7-C13: 116.6
C8-C7-C13: 120.2
C7-C8-C9: 119.1
C8-C9-C10: 120.8
C9-C10-C11: 120.3
C10-C11-N12: 120.6
C10-C11-C13: 118.9

### O=C[C@]12CCC[C@H](C(=O)N[C@@H]3CCCCN3)[C@]1(O)NCO2

bond: length (Å)
O1=C2: 1.206
C2-C3: 1.537
C3-C4: 1.519
C4-C5: 1.541
C5-C6: 1.535
C6-C7: 1.540
C7-C8: 1.535
C8=O9: 1.226
C8-N10: 1.343
N10-C11: 1.468
C11-C12: 1.521
C12-C13: 1.527
C13-C14: 1.526
C14-C15: 1.521
C15-N16: 1.459
C7-C17: 1.530
C17-O18: 1.426
C17-N19: 1.444
N19-C20: 1.489
C20-O21: 1.423
C17-C3: 1.543
O21-C3: 1.407
N16-C11: 1.446
C2-H22: 1.101
C4-H23: 1.091
C4-H24: 1.090
C5-H25: 1.090
C5-H26: 1.090
C6-H27: 1.087
C6-H28: 1.094
C7-H29: 1.094
N10-H30: 1.015
C11-H31: 1.090
C12-H32: 1.091
C12-H33: 1.090
C13-H34: 1.094
C13-H35: 1.090
C14-H36: 1.091
C14-H37: 1.092
C15-H38: 1.089
C15-H39: 1.100
N16-H40: 1.012
O18-H41: 0.959
N19-H42: 1.013
C20-H43: 1.088
C20-H44: 1.089

angle: value (degrees)
O1-C2-C3: 122.4
C2-C3-C4: 109.3
C2-C3-C17: 113.6
C2-C3-O21: 108.7
C4-C3-C17: 109.5
C4-C3-O21: 114.5
C17-C3-O21: 101.1
C3-C4-C5: 109.4
C4-C5-C6: 114.9
C5-C6-C7: 113.8
C6-C7-C8: 110.2
C6-C7-C17: 107.2
C8-C7-C17: 116.8
C7-C8-O9: 120.9

### O=C[C@]12CCC[C@H](C(=O)N[C@@H]3CCCCN3)[C@@]1(O)NCO2

bond: length (Å)
O1=C2: 1.206
C2-C3: 1.528
C3-C4: 1.519
C4-C5: 1.522
C5-C6: 1.523
C6-C7: 1.529
C7-C8: 1.515
C8=O9: 1.233
C8-N10: 1.343
N10-C11: 1.461
C11-C12: 1.529
C12-C13: 1.523
C13-C14: 1.524
C14-C15: 1.523
C15-N16: 1.467
C7-C17: 1.536
C17-O18: 1.389
C17-N19: 1.469
N19-C20: 1.451
C20-O21: 1.443
C17-C3: 1.547
O21-C3: 1.409
N16-C11: 1.456
C2-H22: 1.102
C4-H23: 1.093
C4-H24: 1.091
C5-H25: 1.090
C5-H26: 1.092
C6-H27: 1.091
C6-H28: 1.092
C7-H29: 1.093
N10-H30: 1.005
C11-H31: 1.091
C12-H32: 1.088
C12-H33: 1.094
C13-H34: 1.093
C13-H35: 1.090
C14-H36: 1.094
C14-H37: 1.091
C15-H38: 1.094
C15-H39: 1.089
N16-H40: 1.011
O18-H41: 0.977
N19-H42: 1.014
C20-H43: 1.088
C20-H44: 1.090

angle: value (degrees)
O1-C2-C3: 122.6
C2-C3-C4: 109.8
C2-C3-C17: 107.5
C2-C3-O21: 110.6
C4-C3-C17: 115.1
C4-C3-O21: 111.2
C17-C3-O21: 102.5
C3-C4-C5: 113.2
C4-C5-C6: 110.7
C5-C6-C7: 109.1
C6-C7-C8: 111.5
C6-C7-C17: 111.7
C8-C7-C17: 109.8
C7-C8-O9: 121.9